## Calculated reaction enthalpies from bond strengths (isolated molecules, 298.15 K, bond dissociation enthalpies in kJ/mol, machine-learned potential, ±3 kJ/mol)

C#Cc1cccc(S(=O)(=O)NCOC)c1 + chloromethane, CCl -> propyne, C#CC + COCNS(=O)(=O)c1cccc(Cl)c1: ΔH 4.5 kJ/mol
  broken: C-C in C#Cc1cccc(S(=O)(=O)NCOC)c1 587.3, C-Cl in chloromethane, CCl 349.7
  formed: C-C in propyne, C#CC 528.0, C-Cl in COCNS(=O)(=O)c1cccc(Cl)c1 404.5